Conformers, calculated (gas phase, atoms numbered as in the SMILES, hydrogens last, ±0.4 kJ/mol)

N#Cc1cccc(S(=O)(=O)c2ccccc2S(N)(=O)=O)c1:

conformer: shape, relative energy (kJ/mol)
1: C6-C7-S8-O9 130°; C7-S8-C11-C12 -101°; C15-C16-S17-N18 -112°; C16-S17-N18-H29 -61°; hydrogen bond N18-H···O10 1.95 Å, 0.0
2: C6-C7-S8-O9 -133°; C7-S8-C11-C12 100°; C15-C16-S17-N18 112°; C16-S17-N18-H29 -73°; hydrogen bond N18-H···O10 1.94 Å, 0.1
3: C6-C7-S8-O9 -180°; C7-S8-C11-C12 103°; C15-C16-S17-N18 111°; C16-S17-N18-H29 61°; hydrogen bond N18-H···O9 1.96 Å, 2.1
4: C6-C7-S8-O9 -131°; C7-S8-C11-C12 99°; C15-C16-S17-N18 109°; C16-S17-N18-H29 -139°; hydrogen bond N18-H···O10 2.04 Å, 5.5

N#Cc1cccc(S(N)(=O)=O)c1:

1: C6-C7-S8-N9 96°; C7-S8-N9-H16 117°, 0.0
2: C6-C7-S8-N9 -93°; C7-S8-N9-H16 67°, 1.2

N#Cc1cccc2c1CCCCC2:

1: differs in other angles, 0.0
2: differs in other angles, 10.7